**Electron affinities of radicals, calculated (gas phase, 298.15 K, ±0.03 eV)**

radical	anion	electron affinity (eV)
[CH2]C(=O)c1nc(Cc2ccccc2)cs1	[CH2-]C(=O)c1nc(Cc2ccccc2)cs1	2.331
[NH]C(CO)C(=O)NCCO	[NH-]C(CO)C(=O)NCCO	2.292
N[C](CO)C(=O)NCCO	N[C-](CO)C(=O)NCCO	1.508
NC(CO)C(=O)[N]CCO	NC(CO)C(=O)[N-]CCO	3.460
[NH]S(=O)(=O)c1ccncc1NC(O)C=NO	[NH-]S(=O)(=O)c1ccncc1NC(O)C=NO	3.928
NS(=O)(=O)c1ccncc1[N]C(O)C=NO	NS(=O)(=O)c1ccncc1[N-]C(O)C=NO	3.208
NS(=O)(=O)c1ccncc1NC([O])C=NO	NS(=O)(=O)c1ccncc1NC([O-])C=NO	3.394
NS(=O)(=O)c1ccncc1NC(O)C=N[O]	NS(=O)(=O)c1ccncc1NC(O)C=N[O-]	2.712
COC1C[C](C(C)C)C(=O)O1	COC1C[C-](C(C)C)C(=O)O1	1.709